Computed geometry (gas phase, Å, at the energy minimum)

O=C(Cc1ccccc1)Nc1cccc(Cl)c1, C14H12ClNO:

Rotational constants (GHz): 0.623, 0.237, 0.183

29
C14H12ClNO
H 1.639 -2.360 1.582
H 0.636 -2.399 -1.966
C -0.172 -2.528 -1.257
Cl -2.027 4.379 -1.144
C -1.446 -2.854 -1.710
C 1.709 -0.454 0.699
C -0.593 3.694 -0.456
N 0.707 0.348 0.237
H -3.476 -3.279 -1.153
H -1.288 1.690 -0.735
H 2.579 2.130 1.072
C -2.245 -2.868 0.558
C 1.441 -1.955 0.590
C 0.666 1.750 0.182
H 0.309 5.602 -0.077
O 2.758 -0.052 1.161
C -2.486 -3.024 -0.803
H -3.047 -3.003 1.269
H -0.788 -2.416 2.067
C -0.971 -2.540 1.007
H 2.219 -2.345 -0.067
C 0.417 4.531 -0.002
H -1.625 -2.978 -2.769
C 1.695 2.570 0.645
H 2.350 4.585 0.904
H -0.108 -0.127 -0.116
C 0.080 -2.366 0.106
C -0.484 2.317 -0.372
C 1.553 3.950 0.545

CC(=O)O[C@@H](Cl)COc1ccccc1, C10H11ClO3:

Rotational constants (GHz): 1.170, 0.277, 0.238

25
C10H11ClO3
C -2.258 3.615 -1.001
Cl -0.320 0.620 -3.803
H -1.584 4.275 -1.543
H -0.950 -1.091 2.285
H 1.158 0.376 -1.302
C 0.070 -1.389 2.087
C -2.233 2.262 -1.638
H 0.530 -1.190 -1.877
C 0.846 -2.003 3.056
O -0.989 1.711 -1.518
C 0.277 -0.268 -1.351
H 2.761 -2.862 3.533
H -3.268 4.008 -1.031
C 2.681 -2.134 1.517
C 2.158 -2.381 2.776
H 3.697 -2.422 1.286
H -1.755 -0.102 -2.097
C -0.819 0.447 -2.098
H 0.424 -2.190 4.033
C 0.605 -1.145 0.823
C 1.913 -1.516 0.530
O -0.235 -0.538 -0.065
H 2.342 -1.339 -0.444
H -1.904 3.546 0.024
O -3.146 1.711 -2.183

CC(=O)c1nnoc1Cl, C4H3ClN2O2:

Rotational constants (GHz): 1.944, 1.363, 0.805

12
C4H3ClN2O2
C 1.158 -1.175 1.063
H 0.398 -1.949 1.154
Cl -0.275 1.674 -2.688
C -0.904 1.144 -1.228
O -2.112 1.546 -0.888
N -1.362 0.259 0.716
H 2.146 -1.618 1.001
H 1.078 -0.547 1.950
O 1.719 -0.240 -1.069
C -0.389 0.334 -0.256
N -2.369 0.929 0.414
C 0.913 -0.355 -0.170